Pair of linked rings of single atoms of H, O and S, H4S8O11, calculated:

Start (Å):
H (2.10, 1.27, -0.05); O (1.33, 2.12, -0.01); O (-0.06, 2.61, 0.11); O (-1.39, 2.40, -0.04); S (-2.16, 1.20, 0.00); H (-2.58, -0.19, 0.02); O (-2.16, -1.16, 0.12); S (-1.34, -2.31, 0.04); O (-0.08, -2.56, -0.03); H (1.23, -2.16, -0.02); O (2.17, -1.30, 0.07); S (5.24, -0.02, 0.02); O (4.91, -0.05, 1.29); H (3.89, -0.12, 2.18); O (2.77, -0.02, 2.55); S (1.23, 0.02, 2.29); S (0.48, 0.04, 1.28); S (0.10, 0.01, -0.03); S (0.52, 0.09, -1.28); S (1.39, -0.04, -2.32); O (2.69, 0.10, -2.48); O (3.92, 0.04, -2.24); O (4.98, -0.03, -1.30)

Relaxed: H2S2O2, HS2O2, HSO2, S2O, SO2 and O2 (oxygen)
Energy released: 97.7 eV, ±2%

Heated to 2200 K, 1.5 ps at each temperature: H2S2O2, HSO2, 2 S2O, SO2 (sulfur dioxide), HO and O2 (oxygen)

Tree of single atoms of Cl and Na, Na6Cl6:

Start (Å):
Cl -0.02 0.03 -0.05
Na -0.02 2.33 0.04
Cl 0.06 4.69 -0.06
Na 0.08 7.09 0.00
Cl -0.02 9.37 0.12
Na -0.04 11.67 0.01
Cl -5.08 4.99 -0.07
Na -2.47 4.21 0.06
Cl 2.53 4.16 0.06
Na 5.06 5.06 -0.06
Cl -3.40 9.26 -0.05
Na 3.44 9.27 -0.00

Relaxed: Na6Cl6
Energy released: 11.7 eV, ±2%

Relaxed positions (Å):
Cl 3.82 0.68 0.12
Na 2.03 2.49 -0.14
Cl -0.04 4.05 -0.09
Na -5.35 9.48 0.45
Cl 0.05 7.95 -0.01
Na -2.01 9.52 0.15
Cl -3.79 7.47 0.58
Na -1.69 5.99 0.36
Cl 3.80 4.53 -0.68
Na 5.38 2.56 -0.36
Cl -3.77 11.37 0.08
Na 1.70 6.02 -0.49

Tree of single atoms of H and O, H6O6:

Start (Å):
O (0.07, -0.03, -0.10); O (-0.05, 0.97, 0.05); H (-0.02, 1.74, -0.05); O (-0.02, 2.71, 0.11); O (-0.02, 3.60, -0.10); H (-0.09, 4.35, -0.09); H (-1.81, 1.98, -0.05); H (-1.02, 1.57, -0.06); O (0.95, 1.61, -0.04); H (1.85, 1.90, 0.08); O (-1.30, 3.56, -0.03); H (1.24, 3.43, 0.04)

Relaxed: 2 H2O, 2 O2 and H2
Energy released: 1421 kcal/mol, ±2%

Relaxed positions (Å):
O -0.17 -0.86 0.07
O -0.82 -0.20 0.84
H 1.91 2.67 -0.24
O -1.26 2.84 1.10
O 1.83 4.53 -0.81
H 0.90 4.71 -0.68
H -4.16 1.12 0.08
H -3.48 0.92 0.28
O 1.69 1.78 0.04
H 2.43 1.48 0.57
O -1.10 3.67 0.24
H 1.99 4.74 -1.73